**Geometry, computed (gas phase, Å, at the energy minimum)**

**CO[C@@]1(OC(F)(F)F)C[C@@H](/C=N\c2ccnnc2)CC[C@@](O)(F)C1, C14H17F4N3O3**

41
CO[C@@]1(OC(F)(F)F)C[C@@H](/C=N\c2ccnnc2)CC[C@@](O)(F)C1
C -1.7452 4.1204 -1.2565
H 2.0541 -2.3495 0.6756
H 0.8044 1.6337 2.0687
C -1.4930 3.0314 -2.0855
C 0.7404 3.2669 -1.3533
H -1.0353 0.5761 -0.7847
H 0.8236 -2.6065 -1.6815
H 1.7710 -0.5740 -0.7005
C -1.0665 -0.6626 2.7755
H -1.5339 -1.5319 -2.2502
O -0.6282 -0.4757 1.5228
C 0.1396 -3.1618 0.2610
N -0.8251 4.7301 -0.5128
H -0.6264 -3.5925 -1.6313
F -2.3905 -0.6351 2.7461
H 2.0856 1.3058 3.2427
H -0.9505 -3.5457 1.7971
O 1.6361 -0.2879 2.0928
O -1.0796 -3.4103 0.8547
H -1.8021 -1.5770 -0.5266
C 0.1612 0.3109 -2.5108
H 1.7849 2.9831 -1.3687
N 0.2159 1.5061 -2.9464
H 1.1567 0.9374 -0.0752
C -0.1942 2.5646 -2.1259
H 1.0993 -2.6635 2.1030
C 0.7484 -0.7742 1.1457
H 0.5117 -0.4630 -3.1940
C -0.1318 -2.7380 -1.1705
C 0.9055 -0.1104 -0.2227
F -0.6614 0.2859 3.6195
C 1.7560 1.1297 2.2243
H -2.7420 4.5300 -1.1698
C -0.3148 -0.1520 -1.1574
F 0.8406 -4.3722 0.1826
H -2.2788 2.5688 -2.6651
C -1.0256 -1.5075 -1.2846
H 2.4995 1.5194 1.5306
C 1.0507 -2.2688 1.0902
N 0.4343 4.2945 -0.5724
F -0.6946 -1.8344 3.3132

Rotational constants (GHz): 0.351, 0.175, 0.144

**CC(C)(C)CNC(=O)NCC(=O)O, C8H16N2O3**

29
CC(C)(C)CNC(=O)NCC(=O)O
O 5.0343 2.4530 0.4523
C 2.6485 2.4930 0.2413
O 3.9049 0.8455 1.4902
N 1.8696 1.5710 -0.5627
H 2.8581 3.3773 -0.3513
C -2.4117 -0.7017 -1.4944
H 2.9620 0.5939 1.5968
C -1.9972 0.0430 0.8528
C -1.7897 -1.0841 -0.1539
H 2.0511 2.7785 1.1067
H 2.0861 1.5111 -1.5410
C -2.4422 -2.3631 0.3627
H -1.9859 0.2250 -1.8836
H -0.1709 -2.2071 -1.0293
O 1.2758 0.3283 1.2400
H -2.0163 -2.6573 1.3228
H 0.1383 -1.6700 0.6239
C 1.2095 0.5264 0.0254
H -2.2657 -1.4891 -2.2364
H 0.3243 0.0766 -1.7457
C -0.2950 -1.3773 -0.3304
C 3.9847 1.9366 0.7281
H -1.5511 -0.2044 1.8155
H -3.4842 -0.5407 -1.3830
N 0.4886 -0.2566 -0.8132
H -3.0630 0.2226 0.9989
H -1.5455 0.9725 0.5055
H -3.5135 -2.2151 0.5005
H -2.3042 -3.1879 -0.3385

Rotational constants (GHz): 2.270, 0.318, 0.306

**O=C(C1CC1)[C@@H]1C[C@@H](O)CC[C@H]1OC(F)(F)F, C11H15F3O3**

32
O=C(C1CC1)[C@@H]1C[C@@H](O)CC[C@H]1OC(F)(F)F
C -2.0100 0.6487 2.9593
C 0.2731 -1.3751 0.2698
H 1.6303 1.6750 -0.0613
C 2.4923 -0.3020 -0.1202
O -0.6943 1.9167 0.6747
H 2.7432 -1.0592 -0.8697
C -0.4517 -0.2063 -0.4158
H -1.2001 1.3206 3.1992
H 2.4882 -2.6468 0.9394
F -1.2133 -0.0468 -3.5113
H -2.3983 -0.8157 1.3226
H -4.0869 0.7974 2.2102
H 2.4440 1.3013 -1.5777
C -2.0723 0.1958 1.5117
H 0.4988 -2.1325 -0.4853
O 2.2010 -2.0083 1.5970
C 1.5772 -0.9306 0.9170
C -1.0415 0.7533 0.6030
H -0.3648 -1.8399 1.0208
H -0.0194 1.4033 -1.7846
O 0.7347 -0.4060 -2.4929
H 1.3631 -0.1967 1.6988
H -1.2993 -0.6096 -0.9773
C 0.1217 -0.1155 -3.6390
C 0.4714 0.5144 -1.3928
C 1.8131 0.8874 -0.7918
H -2.2612 -0.0860 3.7079
H 3.4209 0.0109 0.3558
C -3.0835 1.1684 2.0754
F 0.4016 -1.0610 -4.5197
F 0.5085 1.0596 -4.1514
H -2.9864 2.1853 1.7278

Rotational constants (GHz): 0.629, 0.313, 0.247

**O=C(C1CC1)[C@@H]1C[C@H](O)CC[C@@H]1OC(F)(F)F, C11H15F3O3**

32
O=C(C1CC1)[C@@H]1C[C@H](O)CC[C@@H]1OC(F)(F)F
O 1.4487 -0.7471 -0.1342
C 0.0543 -0.8308 -0.5336
C -0.4542 -2.2455 -0.3085
H 0.6210 -2.6504 1.5118
C 2.3436 -0.8068 -1.1220
H -0.0171 -0.5565 -1.5861
C -0.6609 -0.2200 1.8034
O 0.3505 2.2168 0.9772
C -0.7067 0.1727 0.3323
C 0.6879 3.0492 -1.7984
H -1.2396 0.4880 2.3946
H -1.4828 -2.2855 -0.6772
H 0.3722 -0.1603 2.1540
H 1.5482 3.1591 -1.1561
H -0.5749 4.1756 -0.3951
H -0.9527 1.5503 -1.9654
H -1.2815 4.0207 -2.0825
F 3.5534 -0.7966 -0.5942
F 2.2477 0.2271 -1.9691
H -2.2454 -1.6633 1.7227
C -0.1970 1.5867 0.0979
H 0.8852 2.9846 -2.8567
H -1.7431 0.1459 -0.0251
H 0.1306 -2.9415 -0.9071
H -0.2884 -1.8999 3.7102
C -1.1913 -1.6295 2.0125
H -0.8306 -3.6257 1.3115
C -0.5859 3.6583 -1.3421
C -0.4078 2.1559 -1.2561
C -0.4164 -2.6286 1.1672
O -1.1875 -1.9892 3.3844
F 2.2207 -1.9136 -1.8704

Rotational constants (GHz): 0.531, 0.409, 0.272

**C[P@@](CNS(=O)(=O)c1cccnc1)c1c[nH]nn1, C9H12N5O2PS**

30
C[P@@](CNS(=O)(=O)c1cccnc1)c1c[nH]nn1
H -0.9807 0.4681 2.9422
N -2.8819 -0.4359 -0.4559
S 0.6124 -0.0498 -2.3759
H 3.1933 -1.4903 0.8239
H -0.8632 2.4194 -2.1456
O 0.5144 -1.3304 -2.9899
C 1.8145 0.9398 -0.2369
N -1.2923 -1.4922 2.1634
N -0.5958 -2.3739 1.4377
C -0.9655 0.3332 -1.6713
C -3.3260 0.8271 -0.4518
P 2.0151 0.5552 1.5614
N 0.5562 -1.8270 1.1836
N 1.6112 -0.2237 -1.1018
H -2.2440 -1.7079 2.4049
C 3.3873 -0.6585 1.4967
H 3.5547 -1.0488 2.4991
C -1.4354 1.6391 -1.6642
H 4.2883 -0.1351 1.1792
C -2.6517 1.8882 -1.0413
H -1.3757 -1.6978 -1.0831
C -0.5941 -0.3619 2.3804
C 0.6084 -0.5753 1.7470
H -3.0707 2.8830 -1.0119
O 1.0271 1.1143 -3.0875
H 2.6989 1.4892 -0.5610
H -4.2729 0.9921 0.0459
C -1.7217 -0.6724 -1.0695
H 1.4213 -1.0983 -0.6178
H 0.9684 1.6302 -0.2999

Rotational constants (GHz): 0.456, 0.369, 0.268

**CCCOC(=O)O, C4H8O3**

15
CCCOC(=O)O
H -0.3634 -1.4255 0.0350
O 1.9851 0.4745 2.3421
C 0.9634 -0.2779 1.9120
C -0.0317 0.3737 -2.0395
H 0.8655 0.8714 -1.6778
H -1.4717 -0.4609 1.0162
H -2.0093 -0.1354 -1.3424
O 0.5987 -1.3018 2.4266
C -1.1064 0.3461 -0.9627
H -0.3803 0.9028 -2.9242
H -1.3836 1.3613 -0.6761
O 0.4394 0.2984 0.8411
C -0.6796 -0.4099 0.2715
H 0.2411 -0.6385 -2.3388
H 2.3328 0.0217 3.1170

Rotational constants (GHz): 6.183, 1.407, 1.240